# Bond strengths (calculated, gas phase, 298.15 K, ±0.6 kcal/mol)

## Cc1cccc(P(C)C(C)O)c1C(C)C

{"bond": "C-P", "radicals_formed": "C[P]c1cccc(C)c1C(C)C + C[CH]O", "bond_dissociation_enthalpy_kcal_per_mol": 65.0}
{"bond": "C-P", "radicals_formed": "Cc1cccc([P]C(C)O)c1C(C)C + [CH3]", "bond_dissociation_enthalpy_kcal_per_mol": 73.3}
{"bond": "C-C", "radicals_formed": "C[CH]c1c(C)cccc1P(C)C(C)O + [CH3]", "bond_dissociation_enthalpy_kcal_per_mol": 76.5}
{"bond": "C-P", "radicals_formed": "Cc1ccc[c]c1C(C)C + C[P]C(C)O", "bond_dissociation_enthalpy_kcal_per_mol": 82.4}
{"bond": "C-C", "radicals_formed": "Cc1cccc(P(C)[CH]O)c1C(C)C + [CH3]", "bond_dissociation_enthalpy_kcal_per_mol": 83.4}
{"bond": "C-H", "radicals_formed": "C[C](O)P(C)c1cccc(C)c1C(C)C + [H]", "bond_dissociation_enthalpy_kcal_per_mol": 89.5}
{"bond": "C-H", "radicals_formed": "[CH2]c1cccc(P(C)C(C)O)c1C(C)C + [H]", "bond_dissociation_enthalpy_kcal_per_mol": 89.5}
{"bond": "C-H", "radicals_formed": "C[C](C)c1c(C)cccc1P(C)C(C)O + [H]", "bond_dissociation_enthalpy_kcal_per_mol": 89.6}
{"bond": "C-O", "radicals_formed": "C[CH]P(C)c1cccc(C)c1C(C)C + [OH]", "bond_dissociation_enthalpy_kcal_per_mol": 89.7}
{"bond": "C-C", "radicals_formed": "Cc1[c]c(P(C)C(C)O)ccc1 + C[CH]C", "bond_dissociation_enthalpy_kcal_per_mol": 93.9}
{"bond": "C-C", "radicals_formed": "[CH3] + CC(C)c1[c]cccc1P(C)C(C)O", "bond_dissociation_enthalpy_kcal_per_mol": 97.6}
{"bond": "O-H", "radicals_formed": "Cc1cccc(P(C)C(C)[O])c1C(C)C + [H]", "bond_dissociation_enthalpy_kcal_per_mol": 97.6}
{"bond": "C-H", "radicals_formed": "[CH2]P(c1cccc(C)c1C(C)C)C(C)O + [H]", "bond_dissociation_enthalpy_kcal_per_mol": 97.8}
{"bond": "C-H", "radicals_formed": "[CH2]C(C)c1c(C)cccc1P(C)C(C)O + [H]", "bond_dissociation_enthalpy_kcal_per_mol": 99.3}
{"bond": "C-H", "radicals_formed": "[CH2]C(O)P(C)c1cccc(C)c1C(C)C + [H]", "bond_dissociation_enthalpy_kcal_per_mol": 100.6}
{"bond": "C-H", "radicals_formed": "Cc1cc[c]c(P(C)C(C)O)c1C(C)C + [H]", "bond_dissociation_enthalpy_kcal_per_mol": 110.6}
{"bond": "C-H", "radicals_formed": "Cc1[c]ccc(P(C)C(C)O)c1C(C)C + [H]", "bond_dissociation_enthalpy_kcal_per_mol": 112.1}
{"bond": "C-H", "radicals_formed": "Cc1c[c]cc(P(C)C(C)O)c1C(C)C + [H]", "bond_dissociation_enthalpy_kcal_per_mol": 112.4}

## Cc1cccc2c1N(C(C)c1ncn[nH]1)CN2

{"bond": "C-N", "radicals_formed": "Cc1cccc2c1[N]CN2 + C[CH]c1ncn[nH]1", "bond_dissociation_enthalpy_kcal_per_mol": 51.1}
{"bond": "C-C", "radicals_formed": "Cc1cccc2c1N([CH]c1ncn[nH]1)CN2 + [CH3]", "bond_dissociation_enthalpy_kcal_per_mol": 77.0}
{"bond": "N-H", "radicals_formed": "Cc1cccc2c1N(C(C)c1ncn[nH]1)C[N]2 + [H]", "bond_dissociation_enthalpy_kcal_per_mol": 78.6}
{"bond": "C-H", "radicals_formed": "C[C](c1ncn[nH]1)N1CNc2cccc(C)c21 + [H]", "bond_dissociation_enthalpy_kcal_per_mol": 85.2}
{"bond": "C-H", "radicals_formed": "Cc1cccc2c1N(C(C)c1ncn[nH]1)[CH]N2 + [H]", "bond_dissociation_enthalpy_kcal_per_mol": 85.5}
{"bond": "C-H", "radicals_formed": "[CH2]c1cccc2c1N(C(C)c1ncn[nH]1)CN2 + [H]", "bond_dissociation_enthalpy_kcal_per_mol": 90.6}
{"bond": "C-H", "radicals_formed": "[CH2]C(c1ncn[nH]1)N1CNc2cccc(C)c21 + [H]", "bond_dissociation_enthalpy_kcal_per_mol": 102.0}
{"bond": "N-H", "radicals_formed": "Cc1cccc2c1N(C(C)C1=NC=N[N]1)CN2 + [H]", "bond_dissociation_enthalpy_kcal_per_mol": 102.4}
{"bond": "C-C", "radicals_formed": "[CH3] + CC(c1ncn[nH]1)N1CNc2ccc[c]c21", "bond_dissociation_enthalpy_kcal_per_mol": 104.0}
{"bond": "C-C", "radicals_formed": "C[CH]N1CNc2cccc(C)c21 + [c]1ncn[nH]1", "bond_dissociation_enthalpy_kcal_per_mol": 107.0}
{"bond": "C-H", "radicals_formed": "Cc1c[c]cc2c1N(C(C)c1ncn[nH]1)CN2 + [H]", "bond_dissociation_enthalpy_kcal_per_mol": 112.9}
{"bond": "C-H", "radicals_formed": "Cc1[c]ccc2c1N(C(C)c1ncn[nH]1)CN2 + [H]", "bond_dissociation_enthalpy_kcal_per_mol": 113.2}
{"bond": "C-H", "radicals_formed": "Cc1cc[c]c2c1N(C(C)c1ncn[nH]1)CN2 + [H]", "bond_dissociation_enthalpy_kcal_per_mol": 113.9}
{"bond": "C-H", "radicals_formed": "Cc1cccc2c1N(C(C)c1n[c]n[nH]1)CN2 + [H]", "bond_dissociation_enthalpy_kcal_per_mol": 118.1}

## Cc1ccccc1Cc1ncnn1C(=O)NC1CCCOC1

{"bond": "C-H", "radicals_formed": "Cc1ccccc1[CH]c1ncnn1C(=O)NC1CCCOC1 + [H]", "bond_dissociation_enthalpy_kcal_per_mol": 82.3}
{"bond": "C-H", "radicals_formed": "[CH2]c1ccccc1Cc1ncnn1C(=O)NC1CCCOC1 + [H]", "bond_dissociation_enthalpy_kcal_per_mol": 90.5}
{"bond": "C-C", "radicals_formed": "Cc1[c]cccc1 + [CH2]c1ncnn1C(=O)NC1CCCOC1", "bond_dissociation_enthalpy_kcal_per_mol": 92.7}
{"bond": "C-H", "radicals_formed": "Cc1ccccc1Cc1ncnn1C(=O)NC1CC[CH]OC1 + [H]", "bond_dissociation_enthalpy_kcal_per_mol": 95.4}
{"bond": "C-H", "radicals_formed": "Cc1ccccc1Cc1ncnn1C(=O)N[C]1CCCOC1 + [H]", "bond_dissociation_enthalpy_kcal_per_mol": 95.9}
{"bond": "C-H", "radicals_formed": "Cc1ccccc1Cc1ncnn1C(=O)NC1[CH]OCCC1 + [H]", "bond_dissociation_enthalpy_kcal_per_mol": 96.3}
{"bond": "C-N", "radicals_formed": "Cc1ccccc1CC1=NC=N[N]1 + O=[C]NC1CCCOC1", "bond_dissociation_enthalpy_kcal_per_mol": 96.9}
{"bond": "C-H", "radicals_formed": "Cc1ccccc1Cc1ncnn1C(=O)NC1C[CH]COC1 + [H]", "bond_dissociation_enthalpy_kcal_per_mol": 99.7}
{"bond": "C-C", "radicals_formed": "[CH2]c1ccccc1C + O=C(NC1CCCOC1)n1[c]ncn1", "bond_dissociation_enthalpy_kcal_per_mol": 99.8}
{"bond": "C-H", "radicals_formed": "Cc1ccccc1Cc1ncnn1C(=O)NC1[CH]CCOC1 + [H]", "bond_dissociation_enthalpy_kcal_per_mol": 100.3}
{"bond": "C-N", "radicals_formed": "Cc1ccccc1Cc1ncnn1C([NH])=O + [CH]1CCCOC1", "bond_dissociation_enthalpy_kcal_per_mol": 102.3}
{"bond": "C-C", "radicals_formed": "[CH3] + O=C(NC1CCCOC1)n1ncnc1Cc1[c]cccc1", "bond_dissociation_enthalpy_kcal_per_mol": 102.5}
{"bond": "C-N", "radicals_formed": "Cc1ccccc1Cc1ncnn1[C]=O + [NH]C1CCCOC1", "bond_dissociation_enthalpy_kcal_per_mol": 105.7}
{"bond": "N-H", "radicals_formed": "Cc1ccccc1Cc1ncnn1C(=O)[N]C1CCCOC1 + [H]", "bond_dissociation_enthalpy_kcal_per_mol": 110.9}
{"bond": "C-H", "radicals_formed": "Cc1c[c]ccc1Cc1ncnn1C(=O)NC1CCCOC1 + [H]", "bond_dissociation_enthalpy_kcal_per_mol": 111.6}
{"bond": "C-H", "radicals_formed": "Cc1[c]cccc1Cc1ncnn1C(=O)NC1CCCOC1 + [H]", "bond_dissociation_enthalpy_kcal_per_mol": 112.3}
{"bond": "C-H", "radicals_formed": "Cc1ccc[c]c1Cc1ncnn1C(=O)NC1CCCOC1 + [H]", "bond_dissociation_enthalpy_kcal_per_mol": 112.6}
{"bond": "C-H", "radicals_formed": "Cc1cc[c]cc1Cc1ncnn1C(=O)NC1CCCOC1 + [H]", "bond_dissociation_enthalpy_kcal_per_mol": 112.8}
{"bond": "C-H", "radicals_formed": "Cc1ccccc1Cc1n[c]nn1C(=O)NC1CCCOC1 + [H]", "bond_dissociation_enthalpy_kcal_per_mol": 117.2}

## Cc1ccccc1NN

{"bond": "N-N", "radicals_formed": "Cc1ccccc1[NH] + [NH2]", "bond_dissociation_enthalpy_kcal_per_mol": 53.1}
{"bond": "N-H", "radicals_formed": "Cc1ccccc1[N]N + [H]", "bond_dissociation_enthalpy_kcal_per_mol": 75.6}
{"bond": "N-H", "radicals_formed": "Cc1ccccc1N[NH] + [H]", "bond_dissociation_enthalpy_kcal_per_mol": 80.2}
{"bond": "C-N", "radicals_formed": "Cc1[c]cccc1 + [NH]N", "bond_dissociation_enthalpy_kcal_per_mol": 84.2}
{"bond": "C-H", "radicals_formed": "[CH2]c1ccccc1NN + [H]", "bond_dissociation_enthalpy_kcal_per_mol": 89.5}
{"bond": "C-C", "radicals_formed": "[CH3] + NNc1[c]cccc1", "bond_dissociation_enthalpy_kcal_per_mol": 103.5}
{"bond": "C-H", "radicals_formed": "Cc1ccc[c]c1NN + [H]", "bond_dissociation_enthalpy_kcal_per_mol": 112.3}
{"bond": "C-H", "radicals_formed": "Cc1[c]cccc1NN + [H]", "bond_dissociation_enthalpy_kcal_per_mol": 112.3}
{"bond": "C-H", "radicals_formed": "Cc1cc[c]cc1NN + [H]", "bond_dissociation_enthalpy_kcal_per_mol": 112.6}
{"bond": "C-H", "radicals_formed": "Cc1c[c]ccc1NN + [H]", "bond_dissociation_enthalpy_kcal_per_mol": 113.6}

## Cc1ccccc1Nc1ccccc1S

{"bond": "S-H", "radicals_formed": "Cc1ccccc1Nc1ccccc1[S] + [H]", "bond_dissociation_enthalpy_kcal_per_mol": 75.0}
{"bond": "N-H", "radicals_formed": "Cc1ccccc1[N]c1ccccc1S + [H]", "bond_dissociation_enthalpy_kcal_per_mol": 83.3}
{"bond": "C-N", "radicals_formed": "Cc1[c]cccc1 + [NH]c1ccccc1S", "bond_dissociation_enthalpy_kcal_per_mol": 86.2}
{"bond": "C-S", "radicals_formed": "Cc1ccccc1Nc1[c]cccc1 + [SH]", "bond_dissociation_enthalpy_kcal_per_mol": 89.2}
{"bond": "C-H", "radicals_formed": "[CH2]c1ccccc1Nc1ccccc1S + [H]", "bond_dissociation_enthalpy_kcal_per_mol": 89.5}
{"bond": "C-N", "radicals_formed": "Cc1ccccc1[NH] + Sc1[c]cccc1", "bond_dissociation_enthalpy_kcal_per_mol": 89.7}
{"bond": "C-C", "radicals_formed": "[CH3] + Sc1ccccc1Nc1[c]cccc1", "bond_dissociation_enthalpy_kcal_per_mol": 102.9}
{"bond": "C-H", "radicals_formed": "Cc1ccc[c]c1Nc1ccccc1S + [H]", "bond_dissociation_enthalpy_kcal_per_mol": 111.6}
{"bond": "C-H", "radicals_formed": "Cc1ccccc1Nc1[c]cccc1S + [H]", "bond_dissociation_enthalpy_kcal_per_mol": 111.8}
{"bond": "C-H", "radicals_formed": "Cc1[c]cccc1Nc1ccccc1S + [H]", "bond_dissociation_enthalpy_kcal_per_mol": 112.4}
{"bond": "C-H", "radicals_formed": "Cc1ccccc1Nc1c[c]ccc1S + [H]", "bond_dissociation_enthalpy_kcal_per_mol": 112.6}
{"bond": "C-H", "radicals_formed": "Cc1cc[c]cc1Nc1ccccc1S + [H]", "bond_dissociation_enthalpy_kcal_per_mol": 112.9}
{"bond": "C-H", "radicals_formed": "Cc1c[c]ccc1Nc1ccccc1S + [H]", "bond_dissociation_enthalpy_kcal_per_mol": 113.0}
{"bond": "C-H", "radicals_formed": "Cc1ccccc1Nc1ccc[c]c1S + [H]", "bond_dissociation_enthalpy_kcal_per_mol": 113.1}
{"bond": "C-H", "radicals_formed": "Cc1ccccc1Nc1cc[c]cc1S + [H]", "bond_dissociation_enthalpy_kcal_per_mol": 113.6}

## Cc1ccccc1OC(=O)C(F)(F)c1cc(C(C)C)ncn1

{"bond": "C-O", "radicals_formed": "Cc1ccccc1[O] + CC(C)c1cc(C(F)(F)[C]=O)ncn1", "bond_dissociation_enthalpy_kcal_per_mol": 75.8}
{"bond": "C-C", "radicals_formed": "C[CH]c1cc(C(F)(F)C(=O)Oc2ccccc2C)ncn1 + [CH3]", "bond_dissociation_enthalpy_kcal_per_mol": 77.5}
{"bond": "C-C", "radicals_formed": "Cc1ccccc1O[C]=O + CC(C)c1cc([C](F)F)ncn1", "bond_dissociation_enthalpy_kcal_per_mol": 81.8}
{"bond": "C-H", "radicals_formed": "C[C](C)c1cc(C(F)(F)C(=O)Oc2ccccc2C)ncn1 + [H]", "bond_dissociation_enthalpy_kcal_per_mol": 86.1}
{"bond": "C-H", "radicals_formed": "[CH2]c1ccccc1OC(=O)C(F)(F)c1cc(C(C)C)ncn1 + [H]", "bond_dissociation_enthalpy_kcal_per_mol": 90.7}
{"bond": "C-C", "radicals_formed": "Cc1ccccc1OC(=O)[C](F)F + CC(C)c1c[c]ncn1", "bond_dissociation_enthalpy_kcal_per_mol": 96.0}
{"bond": "C-C", "radicals_formed": "Cc1ccccc1OC(=O)C(F)(F)c1c[c]ncn1 + C[CH]C", "bond_dissociation_enthalpy_kcal_per_mol": 99.5}
{"bond": "C-H", "radicals_formed": "[CH2]C(C)c1cc(C(F)(F)C(=O)Oc2ccccc2C)ncn1 + [H]", "bond_dissociation_enthalpy_kcal_per_mol": 102.5}
{"bond": "C-F", "radicals_formed": "Cc1ccccc1OC(=O)[C](F)c1cc(C(C)C)ncn1 + [F]", "bond_dissociation_enthalpy_kcal_per_mol": 102.5}
{"bond": "C-O", "radicals_formed": "Cc1[c]cccc1 + CC(C)c1cc(C(F)(F)C([O])=O)ncn1", "bond_dissociation_enthalpy_kcal_per_mol": 105.0}
{"bond": "C-C", "radicals_formed": "[CH3] + CC(C)c1cc(C(F)(F)C(=O)Oc2[c]cccc2)ncn1", "bond_dissociation_enthalpy_kcal_per_mol": 107.3}
{"bond": "C-H", "radicals_formed": "Cc1ccccc1OC(=O)C(F)(F)c1cc(C(C)C)n[c]n1 + [H]", "bond_dissociation_enthalpy_kcal_per_mol": 109.1}
{"bond": "C-H", "radicals_formed": "Cc1[c]cccc1OC(=O)C(F)(F)c1cc(C(C)C)ncn1 + [H]", "bond_dissociation_enthalpy_kcal_per_mol": 113.0}
{"bond": "C-H", "radicals_formed": "Cc1c[c]ccc1OC(=O)C(F)(F)c1cc(C(C)C)ncn1 + [H]", "bond_dissociation_enthalpy_kcal_per_mol": 113.2}
{"bond": "C-H", "radicals_formed": "Cc1cc[c]cc1OC(=O)C(F)(F)c1cc(C(C)C)ncn1 + [H]", "bond_dissociation_enthalpy_kcal_per_mol": 113.4}
{"bond": "C-H", "radicals_formed": "Cc1ccc[c]c1OC(=O)C(F)(F)c1cc(C(C)C)ncn1 + [H]", "bond_dissociation_enthalpy_kcal_per_mol": 114.8}
{"bond": "C-H", "radicals_formed": "Cc1ccccc1OC(=O)C(F)(F)c1[c]c(C(C)C)ncn1 + [H]", "bond_dissociation_enthalpy_kcal_per_mol": 115.4}

## Cc1ccccc1S(=O)(=O)Nc1ccccc1

{"bond": "N-S", "radicals_formed": "Cc1ccccc1[S](=O)=O + [NH]c1ccccc1", "bond_dissociation_enthalpy_kcal_per_mol": 61.7}
{"bond": "C-S", "radicals_formed": "Cc1[c]cccc1 + O=[S](=O)Nc1ccccc1", "bond_dissociation_enthalpy_kcal_per_mol": 84.6}
{"bond": "C-H", "radicals_formed": "[CH2]c1ccccc1S(=O)(=O)Nc1ccccc1 + [H]", "bond_dissociation_enthalpy_kcal_per_mol": 89.8}
{"bond": "N-H", "radicals_formed": "Cc1ccccc1S(=O)(=O)[N]c1ccccc1 + [H]", "bond_dissociation_enthalpy_kcal_per_mol": 90.3}
{"bond": "C-N", "radicals_formed": "Cc1ccccc1S([NH])(=O)=O + [c]1ccccc1", "bond_dissociation_enthalpy_kcal_per_mol": 103.7}
{"bond": "C-C", "radicals_formed": "[CH3] + O=S(=O)(Nc1ccccc1)c1[c]cccc1", "bond_dissociation_enthalpy_kcal_per_mol": 104.1}
{"bond": "C-H", "radicals_formed": "Cc1ccccc1S(=O)(=O)Nc1c[c]ccc1 + [H]", "bond_dissociation_enthalpy_kcal_per_mol": 112.8}
{"bond": "C-H", "radicals_formed": "Cc1[c]cccc1S(=O)(=O)Nc1ccccc1 + [H]", "bond_dissociation_enthalpy_kcal_per_mol": 112.9}
{"bond": "C-H", "radicals_formed": "Cc1c[c]ccc1S(=O)(=O)Nc1ccccc1 + [H]", "bond_dissociation_enthalpy_kcal_per_mol": 112.9}
{"bond": "C-H", "radicals_formed": "Cc1ccccc1S(=O)(=O)Nc1[c]cccc1 + [H]", "bond_dissociation_enthalpy_kcal_per_mol": 113.2}
{"bond": "C-H", "radicals_formed": "Cc1ccccc1S(=O)(=O)Nc1cc[c]cc1 + [H]", "bond_dissociation_enthalpy_kcal_per_mol": 113.4}
{"bond": "C-H", "radicals_formed": "Cc1cc[c]cc1S(=O)(=O)Nc1ccccc1 + [H]", "bond_dissociation_enthalpy_kcal_per_mol": 113.5}
{"bond": "C-H", "radicals_formed": "Cc1ccc[c]c1S(=O)(=O)Nc1ccccc1 + [H]", "bond_dissociation_enthalpy_kcal_per_mol": 114.5}

## Cc1ccccc1S(=O)(=O)Nc1ccncn1

{"bond": "N-S", "radicals_formed": "Cc1ccccc1[S](=O)=O + [NH]c1ccncn1", "bond_dissociation_enthalpy_kcal_per_mol": 68.9}
{"bond": "C-S", "radicals_formed": "Cc1[c]cccc1 + O=[S](=O)Nc1ccncn1", "bond_dissociation_enthalpy_kcal_per_mol": 86.7}
{"bond": "C-H", "radicals_formed": "[CH2]c1ccccc1S(=O)(=O)Nc1ccncn1 + [H]", "bond_dissociation_enthalpy_kcal_per_mol": 90.8}
{"bond": "N-H", "radicals_formed": "Cc1ccccc1S(=O)(=O)[N]c1ccncn1 + [H]", "bond_dissociation_enthalpy_kcal_per_mol": 103.8}
{"bond": "C-N", "radicals_formed": "Cc1ccccc1S([NH])(=O)=O + [c]1ccncn1", "bond_dissociation_enthalpy_kcal_per_mol": 104.8}
{"bond": "C-C", "radicals_formed": "[CH3] + O=S(=O)(Nc1ccncn1)c1[c]cccc1", "bond_dissociation_enthalpy_kcal_per_mol": 104.8}
{"bond": "C-H", "radicals_formed": "Cc1ccccc1S(=O)(=O)Nc1c[c]ncn1 + [H]", "bond_dissociation_enthalpy_kcal_per_mol": 107.9}
{"bond": "C-H", "radicals_formed": "Cc1ccccc1S(=O)(=O)Nc1ccn[c]n1 + [H]", "bond_dissociation_enthalpy_kcal_per_mol": 109.1}
{"bond": "C-H", "radicals_formed": "Cc1[c]cccc1S(=O)(=O)Nc1ccncn1 + [H]", "bond_dissociation_enthalpy_kcal_per_mol": 113.0}
{"bond": "C-H", "radicals_formed": "Cc1c[c]ccc1S(=O)(=O)Nc1ccncn1 + [H]", "bond_dissociation_enthalpy_kcal_per_mol": 113.1}
{"bond": "C-H", "radicals_formed": "Cc1cc[c]cc1S(=O)(=O)Nc1ccncn1 + [H]", "bond_dissociation_enthalpy_kcal_per_mol": 113.7}
{"bond": "C-H", "radicals_formed": "Cc1ccc[c]c1S(=O)(=O)Nc1ccncn1 + [H]", "bond_dissociation_enthalpy_kcal_per_mol": 114.4}
{"bond": "C-H", "radicals_formed": "Cc1ccccc1S(=O)(=O)Nc1[c]cncn1 + [H]", "bond_dissociation_enthalpy_kcal_per_mol": 115.4}